## Computed reaction enthalpies from bond strengths (gas phase, 298.15 K, bond dissociation enthalpies in kJ/mol, ±2 kJ/mol)

C#CCC=NCCC(=O)O + hydrogen fluoride, F → C#CCC=NCF + acetic acid, CC(=O)O: ΔH 36.7 kJ/mol
  broken: C-C in C#CCC=NCCC(=O)O 317.9, F-H in hydrogen fluoride, F 570.3
  formed: C-F in C#CCC=NCF 438.9, C-H in acetic acid, CC(=O)O 412.6

OCCC#Cc1c(F)ccnc1Br + chloromethane, CCl → CC#Cc1c(F)ccnc1Br + OCCCl: ΔH -5.0 kJ/mol
  broken: C-C in OCCC#Cc1c(F)ccnc1Br 534.0, C-Cl in chloromethane, CCl 349.7
  formed: C-C in CC#Cc1c(F)ccnc1Br 528.7, C-Cl in OCCCl 360.0